Distorted molecules: computed positions (Å) and forces (kcal/mol/Å, ±0.2); atoms in the order of the SMILES, hydrogens last

**N#C[C@H]1C[C@H]1/C=C\c1ccc(N)cc1**

Energy above the relaxed shape: 109.3 kcal/mol

atom x y z Fx Fy Fz
N1 -4.312 1.742 -1.095 -52.1 -26.2 -26.6
C2 -3.391 2.061 -0.511 39.5 43.9 10.2
C3 -2.248 2.673 0.080 0.8 -102.8 2.8
C4 -1.385 1.602 0.805 18.1 34.1 73.3
C5 -0.888 2.256 -0.335 27.9 20.6 -94.2
C6 -0.906 1.433 -1.525 -6.6 -37.1 -178.4
C7 -0.388 0.154 -1.867 -54.6 137.2 -8.1
C8 0.426 -0.385 -0.946 72.3 -187.0 98.0
C9 0.414 -2.003 -0.853 58.9 47.9 54.4
C10 1.215 -2.781 0.150 -171.2 -23.1 -202.2
C11 2.003 -2.122 0.939 27.6 -28.3 82.0
N12 2.535 -2.943 1.906 17.3 34.9 36.7
C13 1.954 -0.800 1.063 15.9 137.7 -43.7
C14 1.204 0.150 0.063 49.9 -36.5 59.6
H15 -2.280 3.578 0.494 -17.2 74.9 38.1
H16 -1.583 0.557 0.799 -10.5 -8.9 -5.5
H17 -0.858 1.975 1.668 -11.8 -6.7 16.9
H18 -0.172 3.117 -0.412 -10.3 -25.2 17.4
H19 -1.356 1.888 -2.645 19.2 -15.6 83.7
H20 -0.447 -0.232 -2.870 -10.2 -0.9 0.4
H21 -0.196 -2.507 -1.564 -10.2 -8.7 -8.1
H22 0.971 -3.887 0.077 21.3 33.7 13.1
H23 2.787 -3.864 1.721 5.6 -32.5 -19.6
H24 3.237 -2.474 2.409 23.0 6.4 23.1
H25 2.779 -0.351 1.710 -36.4 -4.7 -15.7
H26 1.389 1.241 0.228 -6.3 -27.3 -7.6

**C=C(/C=C/CC#N)CCl**

Energy above the relaxed shape: 96.5 kcal/mol

atom x y z Fx Fy Fz
C1 -1.718 1.915 0.528 190.3 -67.8 -27.8
C2 -1.147 0.677 -0.048 -157.1 73.8 48.8
C3 0.138 0.521 0.119 175.4 -200.0 -27.1
C4 0.750 -0.847 -0.149 -28.3 69.8 -7.2
C5 2.282 -1.186 -0.039 -52.1 89.8 -99.6
C6 3.032 -0.132 0.573 -17.6 -14.6 -14.7
N7 3.537 0.739 1.102 26.9 39.9 24.0
C8 -2.058 -0.554 -0.450 -84.7 182.7 -44.8
Cl9 -2.104 -0.631 -2.294 12.3 -24.7 26.9
H10 -0.907 2.705 0.887 -53.1 -39.5 -17.7
H11 -2.673 2.042 0.417 -121.8 29.9 -3.6
H12 0.969 0.953 0.556 11.3 63.4 23.2
H13 0.171 -1.604 -0.716 9.4 9.8 13.5
H14 2.397 -1.969 0.554 14.4 -94.0 42.0
H15 2.611 -1.253 -1.149 -3.7 -13.4 45.3
H16 -2.110 -1.296 0.248 14.8 -66.1 18.4
H17 -3.180 -0.002 -0.339 63.9 -38.9 0.5

**COC(=O)c1cc(CC(=O)O)no1**

Energy above the relaxed shape: 57.1 kcal/mol

atom x y z Fx Fy Fz
C1 0.059 -3.931 -1.992 -169.7 -147.4 -53.8
O2 0.400 -2.892 -1.383 95.3 184.7 105.1
C3 -0.464 -1.972 -0.827 -9.2 -75.1 -41.1
O4 -1.643 -2.191 -0.901 -6.6 17.8 9.4
C5 0.138 -0.824 -0.178 -8.1 24.0 8.9
C6 -0.498 0.206 0.450 38.9 -21.0 -4.4
C7 0.641 0.936 0.871 -31.5 132.1 34.0
C8 0.571 2.384 1.568 75.0 -75.7 -71.0
C9 -0.267 3.394 0.943 -106.8 -79.8 -96.2
O10 -1.174 3.224 0.066 67.3 -1.1 50.2
O11 -0.123 4.495 1.503 -9.4 136.7 29.7
N12 1.836 0.584 0.518 -53.8 -60.2 -23.1
O13 1.434 -0.643 -0.177 67.6 -23.6 -14.1
H14 -0.690 -3.732 -2.793 13.5 1.3 -1.8
H15 -0.629 -4.622 -1.345 27.7 18.3 -13.9
H16 0.791 -4.563 -2.381 41.9 -7.9 -8.5
H17 -1.538 0.375 0.529 -12.9 6.8 6.4
H18 1.637 2.693 1.650 -16.0 4.5 -8.2
H19 0.348 2.171 2.529 -32.9 -2.5 75.0
H20 -0.781 5.151 1.090 29.8 -32.0 17.6

**N#CCCC(=O)/C=C(/O)Cc1ccccc1**

Energy above the relaxed shape: 150.1 kcal/mol

atom x y z Fx Fy Fz
N1 0.544 2.970 -6.280 6.3 -4.8 25.2
C2 0.586 2.880 -5.117 2.6 29.8 -242.4
C3 0.489 2.802 -3.850 49.8 -77.1 251.0
C4 -0.231 1.568 -3.341 -74.8 -79.0 -61.5
C5 -0.271 1.264 -1.895 18.5 71.5 109.6
O6 0.280 2.126 -1.080 -34.6 -64.2 -61.4
C7 -1.033 0.085 -1.345 20.3 8.9 -1.8
C8 -1.039 -0.321 -0.011 -83.1 -78.5 -192.9
O9 -1.786 -1.561 0.181 -16.8 85.9 -271.1
C10 -0.464 0.199 1.086 33.7 205.4 85.0
C11 -0.001 -0.701 2.055 88.4 -68.3 50.3
C12 -0.738 -1.028 3.212 6.5 -29.0 25.7
C13 -0.270 -2.039 4.084 116.3 30.0 -130.9
C14 1.132 -2.695 3.744 -174.1 -49.5 223.1
C15 1.710 -2.388 2.679 154.8 47.2 -159.4
C16 1.297 -1.284 1.839 -81.0 -36.1 56.0
H17 1.480 2.738 -3.273 -15.4 1.5 -27.7
H18 0.087 3.537 -3.265 -32.1 63.1 14.1
H19 0.219 0.558 -3.773 -24.3 46.8 4.4
H20 -1.479 1.634 -3.747 83.2 -11.2 25.3
H21 -1.526 -0.524 -2.128 4.1 5.6 21.6
H22 -1.609 -1.587 0.977 41.2 -50.1 293.6
H23 -1.234 0.959 1.635 26.3 -36.7 -28.4
H24 0.374 1.052 0.868 -43.4 -50.7 -4.5
H25 -1.662 -0.457 3.415 11.1 -12.9 -1.6
H26 -0.718 -2.249 4.936 -46.0 -25.0 86.3
H27 1.422 -3.466 4.626 -6.0 40.4 -62.0
H28 2.777 -2.868 2.426 -57.4 24.1 11.3
H29 1.804 -1.070 0.968 25.8 12.8 -36.9

**CS(=O)(=O)C/N=C\C=O**

Energy above the relaxed shape: 13.7 kcal/mol

atom x y z Fx Fy Fz
C1 -2.211 -0.418 0.536 -2.2 -0.6 -3.1
S2 -0.715 -1.168 -0.011 -0.4 0.4 21.4
O3 -0.515 -0.825 -1.389 6.0 2.7 6.3
O4 -0.694 -2.538 0.405 -1.4 -3.7 -2.6
C5 0.530 -0.347 1.062 58.3 39.6 -218.4
N6 0.522 1.100 0.685 -5.7 -11.3 27.7
C7 1.135 1.578 -0.325 -0.4 -13.2 3.2
C8 1.965 0.869 -1.351 0.8 1.5 1.2
O9 2.510 1.512 -2.217 0.1 -0.5 -0.7
H10 -2.998 -0.843 -0.082 -0.9 0.5 0.5
H11 -2.368 -0.665 1.582 0.6 -0.2 -0.3
H12 -2.137 0.655 0.384 0.1 0.0 -0.1
H13 1.472 -0.844 0.654 -24.3 7.3 23.8
H14 0.343 -0.516 1.984 -28.7 -21.6 141.4
H15 1.076 2.651 -0.489 -1.8 -0.2 -0.4
H16 2.064 -0.221 -1.301 0.0 -0.7 0.1

**Nc1ccc(/C(O)=C\C(=O)CC(F)(F)F)cc1**

Energy above the relaxed shape: 184.7 kcal/mol

atom x y z Fx Fy Fz
N1 4.193 -0.826 2.168 -63.5 475.8 -56.1
C2 2.964 -0.264 1.519 35.8 54.7 35.9
C3 2.206 -0.959 0.582 158.7 -117.2 44.2
C4 1.198 -0.504 -0.044 -92.2 114.5 -44.1
C5 0.858 0.875 0.216 -24.1 -65.5 -22.2
C6 -0.294 1.374 -0.457 -14.2 61.0 -19.8
O7 0.024 2.785 -0.901 -407.1 -97.5 37.1
C8 -1.578 0.827 -0.726 110.2 49.2 21.3
C9 -2.166 -0.334 -0.311 110.9 -135.6 122.2
O10 -1.458 -1.144 0.575 -90.9 77.7 -89.7
C11 -3.460 -0.789 -0.859 -12.8 -5.8 171.1
C12 -3.461 -1.191 -2.159 105.5 -135.3 -52.3
F13 -4.479 -1.741 -2.509 -180.8 -81.1 -23.5
F14 -2.506 -2.386 -2.470 -9.7 50.2 36.6
F15 -3.186 -0.423 -3.067 62.5 126.6 -87.0
C16 1.563 1.632 1.128 -61.4 10.7 -29.7
C17 2.561 1.156 1.803 115.5 -138.5 39.1
H18 4.337 -0.236 2.969 11.8 -22.7 8.7
H19 4.148 -1.628 2.162 -12.0 -428.8 20.6
H20 2.663 -1.947 0.215 -19.6 27.9 20.9
H21 0.751 -1.029 -0.844 -16.3 -9.8 -9.9
H22 0.815 2.846 -0.959 358.1 19.6 -22.6
H23 -2.041 1.414 -1.386 -51.4 51.3 -56.1
H24 -3.912 -1.656 -0.166 29.3 43.9 -38.5
H25 -4.094 0.069 -0.709 -17.7 5.5 -9.8
H26 1.129 2.491 1.490 -18.3 53.4 2.6
H27 3.143 1.600 2.592 -6.1 15.7 1.0

**CO/C(Cc1ccc(C)cc1)=N/CC(F)(F)F**

Energy above the relaxed shape: 15.2 kcal/mol

atom x y z Fx Fy Fz
C1 2.121 3.320 -0.788 25.4 31.5 -40.4
O2 1.626 2.164 -1.503 7.3 33.7 27.1
C3 0.472 1.726 -0.997 -21.4 -24.6 5.4
C4 0.059 0.502 -1.777 -42.1 23.7 -26.7
C5 0.104 -0.736 -0.980 -40.0 -43.4 14.1
C6 1.233 -1.079 -0.261 52.1 17.4 -4.2
C7 1.361 -2.254 0.434 -67.2 -33.1 9.8
C8 0.195 -3.119 0.550 50.0 -5.2 10.8
C9 0.251 -4.399 1.376 68.2 18.6 -0.9
C10 -0.948 -2.811 -0.131 1.3 36.2 -21.1
C11 -1.007 -1.631 -0.898 3.1 25.4 -8.3
N12 -0.132 2.240 0.009 45.5 8.6 -23.2
C13 -1.333 1.678 0.497 -23.2 28.8 -28.3
C14 -2.007 2.707 1.377 -7.1 -24.8 25.6
F15 -1.261 2.987 2.447 4.4 5.4 -0.2
F16 -2.282 3.846 0.763 -5.9 -2.8 -1.7
F17 -3.159 2.164 1.889 10.3 14.1 -16.3
H18 3.103 3.608 -1.290 -31.2 -12.3 14.9
H19 1.423 4.179 -0.865 6.8 -15.4 -2.5
H20 2.275 3.142 0.251 1.7 -11.4 14.8
H21 -1.007 0.692 -2.129 25.6 -7.8 9.0
H22 0.652 0.429 -2.699 0.0 1.1 9.3
H23 2.134 -0.420 -0.313 -20.3 -10.4 0.0
H24 2.237 -2.554 0.958 14.4 1.8 4.4
H25 0.027 -4.203 2.411 -8.6 2.3 9.2
H26 1.343 -4.786 1.407 -41.1 9.6 -5.8
H27 -0.392 -5.141 0.987 -13.8 -18.3 -7.6
H28 -1.795 -3.452 -0.100 -13.0 -9.7 2.3
H29 -1.945 -1.330 -1.417 18.4 -10.1 8.7
H30 -2.033 1.465 -0.316 -4.4 -2.9 1.0
H31 -1.192 0.791 1.043 5.0 -25.9 20.7

**CC(=O)NC[C@H](O)C=O**

Energy above the relaxed shape: 181.3 kcal/mol

atom x y z Fx Fy Fz
C1 -1.630 1.910 0.299 -96.6 190.9 54.6
C2 -0.459 1.419 -0.296 78.8 19.0 -19.4
O3 0.696 1.699 -0.623 33.3 118.1 59.6
N4 -0.633 0.319 -0.850 -132.7 -337.4 -22.1
C5 0.442 -0.706 -1.017 -35.9 202.9 -212.2
C6 0.980 -1.558 -0.202 188.2 78.4 192.3
O7 0.293 -2.318 0.452 -204.0 -213.2 104.6
C8 1.613 -0.699 1.004 70.6 111.9 26.7
O9 1.422 -0.537 2.235 -18.7 -49.5 -84.5
H10 -2.704 1.613 0.130 40.2 -23.0 -8.6
H11 -1.752 3.088 -0.209 11.0 -65.6 34.0
H12 -1.630 2.207 1.418 15.4 -16.3 -40.3
H13 -1.507 -0.452 -0.639 47.7 83.3 -7.4
H14 0.132 -1.225 -1.815 -51.6 -57.5 -68.7
H15 1.162 -0.181 -1.673 13.8 -0.3 25.7
H16 1.895 -1.996 -0.358 57.0 -22.4 -58.0
H17 0.199 -2.087 1.371 -4.2 -0.9 11.2
H18 2.383 0.025 0.549 -12.4 -18.5 12.5